Conformers, computed (isolated molecules, atoms numbered as in the SMILES, hydrogens last, ±0.1 kcal/mol)

N#CC(=O)CC(=O)CCl:

conformer: shape | energy above the lowest (kcal/mol)
- 1: C2-C3-C5-C6 167°; C3-C5-C6-O7 125°; C5-C6-C8-Cl9 -30° | 0.00
- 2: C2-C3-C5-C6 174°; C3-C5-C6-O7 120°; C5-C6-C8-Cl9 -32° | 0.01
- 3: C2-C3-C5-C6 -66°; C3-C5-C6-O7 -13°; C5-C6-C8-Cl9 34° | 0.83
- 4: C2-C3-C5-C6 -73°; C3-C5-C6-O7 2°; C5-C6-C8-Cl9 -32° | 1.01

N#CC(=O)CC(=O)OC(F)(F)F:

- 1: C2-C3-C5-C6 -179°; C3-C5-C6-O7 -101°; C5-C6-O8-C9 -177°; C6-O8-C9-F10 -62° | 0.00
- 2: C2-C3-C5-C6 67°; C3-C5-C6-O7 6°; C5-C6-O8-C9 -179°; C6-O8-C9-F10 -62° | 0.12
- 3: C2-C3-C5-C6 -54°; C3-C5-C6-O7 142°; C5-C6-O8-C9 -180°; C6-O8-C9-F10 -60° | 0.73